Calculated forces (±0.2 kcal/mol/Å), one bond to hydrogen stretched or pressed. Atoms in the order of the SMILES, hydrogens last

molecule	bond	relaxed length (Å)	length (Å)	force on H, away from its neighbour (kcal/mol/Å)	energy above the relaxed shape (kcal/mol)
C=C(CO/C=C/C(C)=O)N(C)C	C11–H23	1.085	1.302	-93.8	12.5
C=CCc1cccc(Cc2ccc(Cl)cc2)c1	C15–H30	1.079	0.950	156.3	8.9
CC(C)CC(=O)OC(=O)C[S@@](C)=O	C4–H21	1.092	1.201	-60.6	3.7
CC(=O)Oc1ccc(CO)cc1	C1–H13	1.088	1.001	86.5	3.4
S=C(Cc1cccs1)c1ccco1	C5–H16	1.079	0.949	155.9	8.9
CS[C@@H]1CCC[C@H]1N[N+](=O)[O-]	C6–H21	1.086	1.195	-62.2	3.7